Computed geometry (isolated molecules, Å, at the energy minimum)

16
C6H6O4
C 0.7529 0.3622 -1.9454
C -0.1306 -1.1814 1.0073
H 1.7479 -0.5600 0.2974
O -1.2699 2.4273 1.1412
C 0.9593 -1.2375 -0.0343
H -2.1453 2.0292 1.0048
H -0.2339 -1.4825 -1.8801
C -0.3934 1.4313 1.1774
O 0.7854 1.5688 1.3492
H 1.3440 -2.2557 -0.0462
O -0.3520 -2.0307 1.8323
C -1.0411 0.0552 0.9856
C 0.4458 -0.8038 -1.3780
O -2.2388 -0.0230 0.8577
H 0.3457 0.6403 -2.9064
H 1.4240 1.0604 -1.4623
SMILES: C=CCC(=O)C(=O)C(=O)O

27
C8H16N2O
C 0.4020 0.2022 -0.7967
H 1.4607 0.3002 -1.0366
H -1.7275 1.9276 1.1357
N -0.0647 1.6780 -2.6943
H 1.2562 -2.4141 -0.3983
C 0.1854 -0.0293 0.7035
C -2.0677 1.0704 0.5470
H -1.7021 -1.0464 0.4633
C -1.7936 1.3683 -0.9075
C 0.7943 -2.3995 0.5993
H 0.5262 0.8697 1.2295
H 2.4783 0.1251 1.9637
O -2.6735 1.5037 -1.7289
H -0.4180 0.8840 -3.2161
C -0.3170 1.4604 -1.2850
H -3.1415 0.9662 0.6842
H 2.8741 -0.6972 0.4399
H 0.0186 -0.6552 -1.3594
H 0.0890 2.3130 -0.7278
H -1.4481 -0.3537 2.0596
H -0.6163 2.4647 -3.0144
H 1.2656 -3.1800 1.1949
H 2.8653 -1.5962 1.9622
N 0.9540 -1.1291 1.2849
C -1.3035 -0.1789 0.9943
C 2.3631 -0.8044 1.4080
H -0.2592 -2.6496 0.4952
SMILES: CN(C)[C@@H]1CCC(=O)[C@H](N)C1

20
C5H5BF2N2O4S
O -1.3986 -1.1220 2.2032
F -0.3576 1.6315 -2.8006
B -0.5308 0.9585 -0.4524
O -1.1177 1.1051 2.2592
H 3.5466 -1.1564 -3.9286
H -0.6577 2.3070 0.8763
C -0.2062 0.5591 -1.9749
N 1.9613 -0.0086 -1.0579
S 3.4184 -0.6126 -1.5204
F -1.0746 -0.3984 -2.4193
N 1.6812 -0.3827 -3.3290
O -0.8922 -0.1124 0.3609
H -0.8128 -0.6831 4.1458
O -0.4560 2.2299 -0.0695
H -2.5389 -0.4502 3.8039
C 2.9133 -0.7735 -3.1436
C 1.1972 0.0353 -2.1258
H -1.8674 -2.1026 3.8955
C -1.1349 0.0522 1.6654
C -1.6726 -1.0760 3.6117
SMILES: COC(=O)OB(O)C(F)(F)c1ncsn1

23
C9H12FN
C -0.5067 -0.1091 0.1091
H -4.1268 -1.2966 0.6259
H 1.7360 -0.8738 1.4947
H 2.9281 -0.2755 0.3370
C -1.4619 0.5337 0.9027
C 0.9174 0.4037 -0.0585
H -2.5922 -2.6190 -0.8516
C -0.9727 -1.2622 -0.5169
H -1.1916 1.4400 1.4246
H 0.4767 1.4573 -1.9055
C 1.1858 0.7160 -1.5358
H 0.9953 1.5254 1.8117
C -3.1049 -0.9799 0.4659
H 0.4944 2.4919 0.4148
C -2.2643 -1.7190 -0.3540
C 1.1475 1.6835 0.7439
H 2.1913 1.1240 -1.6452
H 1.8318 -1.5791 -0.1230
N -2.7226 0.1326 1.0900
H 2.1778 2.0071 0.5984
F -0.1587 -1.9746 -1.3125
C 1.9102 -0.6531 0.4412
H 1.1101 -0.1733 -2.1566
SMILES: CC(C)(C)c1cnccc1F

25
C11H10ClNO2
C -0.9215 1.9359 2.5745
C -0.1039 0.8865 0.4737
C 0.8511 -3.4077 -2.2585
H -1.7586 2.2096 0.6544
H 2.4774 -3.2779 -0.8692
H 0.0554 2.1429 4.3236
O 1.0140 3.7667 1.1917
C 1.0510 -1.6938 -0.5950
O -1.9707 1.5182 3.0205
H -1.7175 0.3518 -0.7309
H -0.2074 3.6781 -0.3954
C -0.1487 -1.1150 -1.0239
H -0.8826 -3.3273 -3.5127
H -1.7718 -1.2965 -2.4145
H 0.9017 2.7707 2.9402
H 1.5968 -1.2642 0.2329
C -0.7539 2.1121 1.0639
C 1.5535 -2.8313 -1.2054
N 0.1761 2.1888 3.3271
C 0.0738 3.2921 0.5979
Cl 1.4762 -4.8287 -3.0198
C -0.8370 -1.7234 -2.0758
H 0.9041 0.6823 0.8151
C -0.3458 -2.8637 -2.6987
C -0.7118 0.0940 -0.4159
SMILES: NC(=O)[C@@H](C=O)/C=C/c1ccc(Cl)cc1

25
C11H10ClNO2
C 1.4436 0.7585 -0.4489
C -0.7391 -0.9497 1.0540
H 2.4618 -0.9798 0.0132
H -0.6319 -4.6306 -0.1329
C 0.3149 2.0861 -2.1178
H -0.6722 0.9320 -0.6430
O 0.7509 3.1629 -2.4543
C -1.7361 -3.1287 0.9253
H 0.9896 4.0500 -0.6861
H 0.0068 1.3509 -2.8788
C -1.7826 -1.8138 1.3656
H -0.7656 0.0679 1.4222
H 2.3799 1.2663 -0.6480
O -0.5963 2.3412 1.4160
C 1.4820 -0.5194 -0.0497
H 1.2315 -3.0956 -0.6750
C 0.3839 -2.7323 -0.1086
C 0.0342 2.6233 0.4132
Cl -3.0357 -4.2045 1.3125
C -0.6556 -3.6008 0.1909
N 0.6754 3.7973 0.2369
H 0.5304 4.5042 0.9357
C 0.3499 -1.3940 0.2972
H -2.6203 -1.4725 1.9555
C 0.2006 1.5812 -0.6951
SMILES: NC(=O)[C@@H](C=O)/C=C\c1ccc(Cl)cc1